Conformers (computed, gas phase, atoms numbered as in the SMILES, hydrogens last, machine-learned potential, ±0.1 kcal/mol):

**C[P@](CF)c1occc1C(=O)Nc1ncnc(S(C)(=O)=O)n1**

conformer: shape, relative energy (kcal/mol)
1: C1-P2-C3-F4 -48°; C1-P2-C5-O6 4°; C8-C9-C10-O11 149°; C9-C10-N12-C13 -33°; C10-N12-C13-N14 -172°, 0.00
2: C1-P2-C3-F4 -47°; C1-P2-C5-O6 34°; C8-C9-C10-O11 5°; C9-C10-N12-C13 -179°; C10-N12-C13-N14 -177°, 0.04
3: C1-P2-C3-F4 -51°; C1-P2-C5-O6 46°; C8-C9-C10-O11 -40°; C9-C10-N12-C13 -30°; C10-N12-C13-N14 -178°, 0.43
4: C1-P2-C3-F4 -48°; C1-P2-C5-O6 -6°; C8-C9-C10-O11 168°; C9-C10-N12-C13 178°; C10-N12-C13-N14 -3°, 0.63
5: C1-P2-C3-F4 73°; C1-P2-C5-O6 48°; C8-C9-C10-O11 -1°; C9-C10-N12-C13 180°; C10-N12-C13-N14 -180°, 0.67

**NC(=O)c1nc(CO)cc(C(F)(F)F)n1**

1: H16-N1-C2-O3 0°; N1-C2-C4-N5 179°; N5-C6-C7-O8 -2°; C6-C7-O8-H20 3°; C9-C10-C11-F12 118°; hydrogen bond O8-H···N5 2.01 Å, 0.00
2: H16-N1-C2-O3 180°; N1-C2-C4-N5 -179°; N5-C6-C7-O8 -180°; C6-C7-O8-H20 179°; C9-C10-C11-F12 54°, 1.69
3: H16-N1-C2-O3 0°; N1-C2-C4-N5 0°; N5-C6-C7-O8 180°; C6-C7-O8-H20 178°; C9-C10-C11-F12 -120°, 2.21
4: H16-N1-C2-O3 179°; N1-C2-C4-N5 2°; N5-C6-C7-O8 0°; C6-C7-O8-H20 1°; C9-C10-C11-F12 -119°; hydrogen bond O8-H···N5 2.04 Å, 2.67

**CCOc1ccc(C=O)c2nnncc12**

1: C1-C2-O3-C4 180°; C2-O3-C4-C5 0°; C6-C7-C8-O9 0°, 0.00
2: C1-C2-O3-C4 -80°; C2-O3-C4-C5 -1°; C6-C7-C8-O9 0°, 1.15